Heats of reaction, calculated (isolated molecules, 298.15 K, ±0.6 kcal/mol)

{"reaction": "CN(CN)N=O + chlorine (ClCl) ⇌ NCN(CCl)N=O + hydrogen chloride (Cl)", "type": "chlorination of a saturated carbon", "heat_of_reaction_kcal_per_mol": -27.4, "delta_g_kcal_per_mol": -26.8}
{"reaction": "CN(CN)N=O + chlorine (ClCl) ⇌ CN(N=O)C(N)Cl + hydrogen chloride (Cl)", "type": "chlorination of a saturated carbon", "heat_of_reaction_kcal_per_mol": -30.5, "delta_g_kcal_per_mol": -29.6}
{"reaction": "CN(CP(C)C)N=O + chlorine (ClCl) ⇌ CN(N=O)C(Cl)P(C)C + hydrogen chloride (Cl)", "type": "chlorination of a saturated carbon", "heat_of_reaction_kcal_per_mol": -29.6, "delta_g_kcal_per_mol": -29.4}
{"reaction": "CN(CP(C)C)N=O + chlorine (ClCl) ⇌ CP(C)CN(CCl)N=O + hydrogen chloride (Cl)", "type": "chlorination of a saturated carbon", "heat_of_reaction_kcal_per_mol": -28.6, "delta_g_kcal_per_mol": -27.5}
{"reaction": "CN(CS(C)(=O)=O)N=O + chlorine (ClCl) ⇌ CS(=O)(=O)CN(CCl)N=O + hydrogen chloride (Cl)", "type": "chlorination of a saturated carbon", "heat_of_reaction_kcal_per_mol": -26.3, "delta_g_kcal_per_mol": -26.1}
{"reaction": "CN(CS(C)(=O)=O)N=O + chlorine (ClCl) ⇌ CN(CS(=O)(=O)CCl)N=O + hydrogen chloride (Cl)", "type": "chlorination of a saturated carbon", "heat_of_reaction_kcal_per_mol": -21.8, "delta_g_kcal_per_mol": -21.1}